**Geometry, computed (isolated molecules, Å, at the energy minimum)**

40
C11H20N6O2S
N -2.634 -1.173 2.993
H -0.728 -1.230 -4.742
C -1.435 -1.508 2.537
C -0.664 0.528 -1.835
H -0.796 -0.017 0.239
N -0.514 0.586 3.088
H 1.524 1.099 1.848
N -1.239 -1.098 -3.881
C 1.296 0.330 -0.173
O -0.528 -2.048 -1.678
C -0.155 1.791 -2.534
S -0.202 -1.002 -2.607
H 1.565 -0.581 -0.708
C -0.189 0.642 -0.378
H 1.899 1.120 -0.628
H 1.628 -1.198 2.913
H -1.755 0.500 -1.836
H 0.835 1.606 -2.946
H -0.807 2.080 -3.356
C 1.707 0.182 1.290
H -1.581 2.228 0.059
H 0.907 3.253 -1.319
N -2.800 0.045 3.515
H 0.417 -2.106 0.429
H -1.906 1.815 3.998
C -0.100 2.850 -1.405
O 1.116 -0.904 -3.153
C -1.742 0.844 3.550
C -0.350 -0.618 2.558
H 2.193 -3.717 0.930
H 0.001 2.495 0.774
N 0.939 -2.233 1.293
C 1.020 -0.982 2.031
C -0.509 2.117 -0.111
H -0.762 3.690 -1.608
H -1.333 -2.504 2.135
N 2.256 -2.712 1.010
H 2.587 -2.360 0.117
H 2.782 -0.002 1.323
H -1.942 -1.810 -3.734

Structure: NN[C@@H](CC[C@H]1CCC[C@H]1S(N)(=O)=O)c1cnncn1